## Bonds broken and formed (calculated, isolated molecules, 298.15 K, bond dissociation enthalpies in kJ/mol, machine-learned potential, ±2 kJ/mol)

CC(=N)COC(F)(F)F + ClCl → Cl + N=C(CCl)COC(F)(F)F
Broken: H-C in CC(=N)COC(F)(F)F 392, Cl-Cl in ClCl 242
Formed: H-Cl in Cl 431, C-Cl in N=C(CCl)COC(F)(F)F 310
ΔH = 634 - 741 = -107 kJ/mol